Conformers, calculated (gas phase, atoms numbered as in the SMILES, hydrogens last, machine-learned potential, ±0.1 kcal/mol)

C#CBCC(C)=O

conformer: shape | relative energy (kcal/mol)
1: C2-B3-C4-C5 15°; B3-C4-C5-C6 -83° | 0.00
2: C2-B3-C4-C5 -154°; B3-C4-C5-C6 -77° | 0.30
3: C2-B3-C4-C5 173°; B3-C4-C5-C6 -87° | 0.69
4: C2-B3-C4-C5 -162°; B3-C4-C5-C6 100° | 0.72

C[C@H](NC[C@@H]1CCc2sccc21)c1nn[nH]n1

1: C1-C2-N3-C4 178°; C2-N3-C4-C5 -180°; N3-C4-C5-C6 58°; C1-C2-C13-N14 69° | 0.00
2: C1-C2-N3-C4 178°; C2-N3-C4-C5 -179°; N3-C4-C5-C6 57°; C1-C2-C13-N14 -109° | 0.35
3: C1-C2-N3-C4 177°; C2-N3-C4-C5 178°; N3-C4-C5-C6 62°; C1-C2-C13-N14 -98° | 0.74
4: C1-C2-N3-C4 177°; C2-N3-C4-C5 176°; N3-C4-C5-C6 -65°; C1-C2-C13-N14 71° | 0.79
5: C1-C2-N3-C4 165°; C2-N3-C4-C5 178°; N3-C4-C5-C6 173°; C1-C2-C13-N14 -141° | 1.98

C=C[C@H]1S[C@H](N(N)CC)N[C@@H](C#N)[C@H]1[C@H](C)c1ccccc1C

1: C1-C2-C3-S4 119°; S4-C5-N6-N7 174°; C5-N6-N7-H29 -89°; C5-N6-C8-C9 54°; C11-C14-C15-C16 -57° | 0.00
2: C1-C2-C3-S4 112°; S4-C5-N6-N7 59°; C5-N6-N7-H29 34°; C5-N6-C8-C9 -59°; C11-C14-C15-C16 -55°; C2 on C3 axial; N6 on C5 equatorial; C12 on C11 axial; C15 on C14 equatorial | 0.88
3: C1-C2-C3-S4 12°; S4-C5-N6-N7 159°; C5-N6-N7-H29 41°; C5-N6-C8-C9 67°; C11-C14-C15-C16 -58°; C2 on C3 axial; N6 on C5 equatorial; C12 on C11 axial; C15 on C14 equatorial | 2.02
4: C1-C2-C3-S4 134°; S4-C5-N6-N7 -179°; C5-N6-N7-H29 152°; C5-N6-C8-C9 -173°; C11-C14-C15-C16 -63°; C2 on C3 equatorial; N6 on C5 axial; C12 on C11 equatorial; C15 on C14 axial | 2.79
5: C1-C2-C3-S4 -9°; S4-C5-N6-N7 -179°; C5-N6-N7-H29 152°; C5-N6-C8-C9 -173°; C11-C14-C15-C16 43°; C2 on C3 equatorial; N6 on C5 axial; C12 on C11 equatorial; C15 on C14 axial | 4.87

C=C[C@H]1S[C@H](N(N)CC)N[C@@H](C#N)[C@@H]1[C@@H](C)c1ccccc1C

1: C1-C2-C3-S4 115°; S4-C5-N6-N7 -48°; C5-N6-N7-H29 -72°; C5-N6-C8-C9 -68°; C11-C14-C15-C16 -65° | 0.00
2: C1-C2-C3-S4 12°; S4-C5-N6-N7 -76°; C5-N6-N7-H29 146°; C5-N6-C8-C9 -62°; C11-C14-C15-C16 58°; C2 on C3 axial; N6 on C5 equatorial; C12 on C11 axial; C15 on C14 axial | 0.38
3: C1-C2-C3-S4 123°; S4-C5-N6-N7 -78°; C5-N6-N7-H29 146°; C5-N6-C8-C9 -63°; C11-C14-C15-C16 51°; C2 on C3 axial; N6 on C5 equatorial; C12 on C11 axial; C15 on C14 axial | 0.73
4: C1-C2-C3-S4 -96°; S4-C5-N6-N7 173°; C5-N6-N7-H29 101°; C5-N6-C8-C9 168°; C11-C14-C15-C16 -70° | 4.04
5: C1-C2-C3-S4 111°; S4-C5-N6-N7 61°; C5-N6-N7-H29 -166°; C5-N6-C8-C9 177°; C11-C14-C15-C16 -46°; C2 on C3 equatorial; N6 on C5 axial; C12 on C11 equatorial; C15 on C14 equatorial | 4.26